**Geometry (computed, gas phase, Å, at the energy minimum)**

**C#CC/C=C/C=C/C=C\COC, C11H14O**

Rotational constants (GHz): 1.780, 0.283, 0.257

26
C#CC/C=C/C=C/C=C\COC C11H14O
H 0.4506 -0.9804 4.0328
C 0.4681 -1.0521 2.9518
C -1.7563 -2.8660 2.2204
H -2.0191 -1.8274 2.4350
C 0.2571 2.8695 -3.4200
C 0.3908 0.1927 0.7895
H 0.2393 3.5961 -1.3468
H 0.3520 1.0220 2.7746
H 0.4265 -0.7127 0.1958
C 0.2856 1.6268 -4.1863
H -0.6304 3.4405 -3.7034
H -2.5321 -3.5208 2.6059
C 0.3188 1.5028 -1.2942
H 1.4320 -2.9454 2.8029
C 0.4021 0.0825 2.2342
C 0.3094 0.5957 -4.8091
C 0.3338 1.3762 0.1476
H 1.1118 3.4851 -3.7118
H 0.6003 -2.4591 1.3232
C 0.5432 -2.4482 2.4156
H 0.2998 2.2922 0.7296
H -1.6855 -2.9914 1.1348
H 0.3312 -0.3077 -5.3659
O -0.5496 -3.2407 2.8491
C 0.2701 2.6811 -1.9285
H 0.3504 0.5886 -1.8769

**C#CC/C=C/C=C\C=C/COC, C11H14O**

Rotational constants (GHz): 2.084, 0.288, 0.269

26
C#CC/C=C/C=C\C=C/COC C11H14O
H -1.1640 -3.2143 -3.7216
C -0.2125 -2.7479 -3.4543
H -0.9726 -0.7022 -3.7109
C -0.1022 -0.8363 -1.8069
H -0.2980 2.1594 -0.1245
H 0.4082 -1.4866 -1.1084
C -0.3689 0.5366 -1.4257
C -0.4620 -1.3380 -2.9954
H 0.3769 -2.7277 -4.3745
H -0.8836 1.1428 -2.1626
H -1.7702 2.8930 2.7040
H -1.4210 1.1867 3.0556
C -0.0326 1.1189 -0.2538
C 1.0122 1.0268 2.0063
H 0.3223 3.0385 1.6373
C 0.6488 0.4583 0.8435
C 1.0282 -4.2729 -1.6547
C 0.4680 -3.5892 -2.4736
H 1.7645 2.9115 2.6478
C -1.3045 2.2097 3.4217
O 0.0525 2.5415 3.6225
C 0.8032 2.4497 2.4236
H 1.5212 -4.8830 -0.9395
H 0.8855 -0.5900 0.7129
H -1.8015 2.3072 4.3823
H 1.5020 0.4077 2.7490

**Cc1ccc(/C=C\[C@]2(OC(F)(F)F)CO[C@@H](C(=O)O)C2)cc1, C15H15F3O4**

Rotational constants (GHz): 0.420, 0.196, 0.178

37
Cc1ccc(/C=C\[C@]2(OC(F)(F)F)CO[C@@H](C(=O)O)C2)cc1 C15H15F3O4
H 3.6018 -1.0296 -1.2471
O 3.3918 2.8348 -1.4938
C 0.8191 -1.7535 -1.1607
F 0.4818 -0.8506 -3.8104
H -4.8501 0.0511 3.0832
C -1.2550 -1.8479 1.7203
F -0.3718 0.7604 -2.6817
C -3.8803 0.5500 3.0683
H -1.9962 -0.1948 -1.1330
O 1.7619 0.1944 -2.3149
C -1.1878 -1.4891 0.3728
C -2.1091 -1.1798 2.5886
C 1.0107 0.6209 -0.0407
H 2.9019 -1.3124 0.3722
H 0.1667 1.1982 -0.3992
C 1.5152 -0.4359 -1.0180
F 1.1615 1.1585 -4.1425
H -0.5292 -3.2481 -0.7312
H -2.1337 -1.4602 3.6338
C -2.9353 -0.1515 2.1346
H 3.9270 2.0446 -1.3212
H -0.6216 -2.6423 2.0936
C 2.2509 1.4894 0.1586
C 0.7696 0.3097 -3.2106
H 1.3406 -2.4371 -1.8216
H -3.5152 0.9786 0.4071
C 2.2759 2.6966 -0.7765
H -3.4949 0.5545 4.0861
O 3.3865 0.6507 -0.0858
H -4.0435 1.5804 2.7587
C -2.8816 0.1859 0.7833
C -2.0234 -0.4731 -0.0892
C -0.2748 -2.2101 -0.5427
O 1.3670 3.4776 -0.8217
H 2.3084 1.8809 1.1744
C 2.9315 -0.6381 -0.4860
H 0.7335 0.1365 0.8930

**CN(c1ncsn1)[C@H]1CS[C@H](S)N1[Si](C)(C)CBr, C9H17BrN4S3Si**

Rotational constants (GHz): 0.300, 0.194, 0.154

35
CN(c1ncsn1)[C@H]1CS[C@H](S)N1[Si](C)(C)CBr C9H17BrN4S3Si
H -0.6747 2.3528 2.5938
H 4.0610 -2.3090 0.1765
C 1.5072 0.0500 3.0865
H 3.0624 0.1308 0.6519
H 1.8201 -0.9881 3.1851
C 2.4462 -0.5462 0.0655
H 0.5888 2.7244 1.4231
C 0.2498 -0.6173 -0.9452
Br -0.7770 -2.6531 2.0576
C -3.7348 -0.9421 -1.8084
N -2.5253 -0.9439 -1.3200
Si 0.3036 0.2798 1.6922
C -0.0237 1.7092 -1.8072
H 1.0369 0.3605 4.0216
H 1.3183 -2.1194 -2.0860
H -0.7052 2.5410 -1.6522
S -4.0723 0.4459 -2.7320
C -0.2510 2.0595 1.6310
N -2.5622 1.0636 -2.4975
C -1.2384 -0.7605 1.9477
S 2.8209 -0.2971 -1.6872
H 2.3980 0.6660 2.9521
H -1.7499 -0.5184 2.8770
H 0.8745 -0.6889 -3.0419
S 2.7959 -2.2781 0.6156
N -0.6310 0.4914 -1.3002
C 1.2185 -1.0365 -2.0709
N 1.0525 -0.2558 0.2153
H -0.4057 -1.4591 -0.7269
C -1.9000 0.2135 -1.7311
H -1.0081 2.2204 0.8644
H -1.9458 -0.6815 1.1242
H -4.4442 -1.7365 -1.6350
H 0.1940 1.6441 -2.8763
H 0.9006 1.8785 -1.2633

**CC(=O)CCC(=O)CNC(C)=O, C8H13NO3**

Rotational constants (GHz): 2.319, 0.361, 0.355

25
CC(=O)CCC(=O)CNC(C)=O C8H13NO3
H -1.5049 2.0080 4.7845
C -0.5865 -0.4533 1.2193
N -0.7602 0.7622 1.9580
H 1.8777 -2.1100 -2.3872
O -0.6765 -0.4328 -2.3877
C 0.5490 -0.3096 0.2412
H 1.6155 0.7829 -3.9405
H 0.0907 0.2664 -4.6932
C -1.6766 2.1550 3.7214
H -2.6873 2.5374 3.5967
C 1.5108 -1.2161 -1.8784
O 1.1247 0.7461 0.0854
H -0.9686 2.8840 3.3342
H 2.3586 -0.5356 -1.7862
C -1.5846 0.8174 3.0312
H -0.2134 1.5533 1.6639
H 1.6916 -2.0729 0.0914
H 1.4981 -0.8299 -4.6249
C 0.4701 -0.5581 -2.7601
H -1.4813 -0.7178 0.6477
C 0.9440 -1.5557 -0.5152
H -0.3920 -1.2935 1.8907
O -2.2179 -0.1555 3.4065
C 0.9384 -0.0575 -4.0983
H 0.0808 -2.2144 -0.6002